**Enthalpies of homolysis of Fc1ccc(C=S)cc1, computed (isolated molecules, 298.15 K, machine-learned potential, ±0.5 kcal/mol)**

bond: radicals formed, enthalpy of homolysis (kcal/mol)
C-F: [F] (fluorine atom) + S=Cc1cc[c]cc1, 126.8
C-C: Fc1cc[c]cc1 + [CH]=S, 103.1
C-H: Fc1[c]cc(C=S)cc1 + [H] (hydrogen atom), 115.2
C-H: Fc1c[c]c(C=S)cc1 + [H] (hydrogen atom), 113.6
C-H: Fc1ccc([C]=S)cc1 + [H] (hydrogen atom), 92.2